# Conformers (calculated, gas phase, atoms numbered as in the SMILES, hydrogens last, ±0.1 kcal/mol)

## C1C[C@@H]2C[C@@H]3CCC[C@@H]3[C@@H]2C1

{"conformer": "1", "shape": "differs in other angles", "energy_above_the_lowest_kcal_per_mol": 0.00}
{"conformer": "2", "shape": "differs in other angles", "energy_above_the_lowest_kcal_per_mol": 0.89}

## C1C[C@@H]2C[C@@H]3CCC[C@@H]3[C@H]2C1

{"conformer": "1", "shape": "differs in other angles", "energy_above_the_lowest_kcal_per_mol": 0.00}
{"conformer": "2", "shape": "differs in other angles", "energy_above_the_lowest_kcal_per_mol": 0.98}

## COc1cc(OC(C)=O)ccn1

{"conformer": "1", "shape": "C1-O2-C3-C4 180°; C4-C5-O6-C7 -128°; C5-O6-C7-C8 -178°", "energy_above_the_lowest_kcal_per_mol": 0.00}
{"conformer": "2", "shape": "C1-O2-C3-C4 -179°; C4-C5-O6-C7 -123°; C5-O6-C7-C8 -175°", "energy_above_the_lowest_kcal_per_mol": 0.11}
{"conformer": "3", "shape": "C1-O2-C3-C4 -180°; C4-C5-O6-C7 -54°; C5-O6-C7-C8 178°", "energy_above_the_lowest_kcal_per_mol": 0.19}
{"conformer": "4", "shape": "C1-O2-C3-C4 -180°; C4-C5-O6-C7 78°; C5-O6-C7-C8 -179°", "energy_above_the_lowest_kcal_per_mol": 0.39}

## C=C(/C=C\c1ccc(C#N)cc1)c1ccco1

{"conformer": "1", "shape": "C1-C2-C3-C4 -135°; C3-C4-C5-C6 32°; C1-C2-C13-C14 -160°", "energy_above_the_lowest_kcal_per_mol": 0.00}
{"conformer": "2", "shape": "C1-C2-C3-C4 57°; C3-C4-C5-C6 39°; C1-C2-C13-C14 -175°", "energy_above_the_lowest_kcal_per_mol": 0.27}
{"conformer": "3", "shape": "C1-C2-C3-C4 56°; C3-C4-C5-C6 38°; C1-C2-C13-C14 -175°", "energy_above_the_lowest_kcal_per_mol": 0.28}
{"conformer": "4", "shape": "C1-C2-C3-C4 155°; C3-C4-C5-C6 140°; C1-C2-C13-C14 -36°", "energy_above_the_lowest_kcal_per_mol": 0.39}
{"conformer": "5", "shape": "C1-C2-C3-C4 49°; C3-C4-C5-C6 -142°; C1-C2-C13-C14 4°", "energy_above_the_lowest_kcal_per_mol": 2.12}

## C#Cc1cc(C2CC2)ccn1

{"conformer": "1", "shape": "C4-C5-C6-C7 -35°", "energy_above_the_lowest_kcal_per_mol": 0.00}
{"conformer": "2", "shape": "C4-C5-C6-C7 -145°", "energy_above_the_lowest_kcal_per_mol": 0.03}
{"conformer": "3", "shape": "C4-C5-C6-C7 -56°", "energy_above_the_lowest_kcal_per_mol": 1.59}

## CC(=O)CCBCO

{"conformer": "1", "shape": "C1-C2-C4-C5 -83°; C2-C4-C5-B6 -177°; C4-C5-B6-C7 -178°; C5-B6-C7-O8 1°; B6-C7-O8-H19 -179°", "energy_above_the_lowest_kcal_per_mol": 0.00}
{"conformer": "2", "shape": "C1-C2-C4-C5 86°; C2-C4-C5-B6 175°; C4-C5-B6-C7 -6°; C5-B6-C7-O8 180°; B6-C7-O8-H19 179°", "energy_above_the_lowest_kcal_per_mol": 1.37}